Calculated enthalpies of homolysis (isolated molecules, 298.15 K, ±0.02 eV):

**CC(=O)C1CCCCC1C1CC1**

| bond | radicals formed | enthalpy of homolysis (eV) |
| --- | --- | --- |
| C-H | CC(=O)C1CCCCC1C1[CH]C1 + hydrogen atom ([H]) | 4.718 |
| C-H | CC(=O)C1CCCCC1[C]1CC1 + hydrogen atom ([H]) | 4.607 |
| C-H | CC(=O)C1[CH]CCCC1C1CC1 + hydrogen atom ([H]) | 4.318 |
| C-H | CC(=O)C1CC[CH]CC1C1CC1 + hydrogen atom ([H]) | 4.299 |
| C-H | CC(=O)C1CCC[CH]C1C1CC1 + hydrogen atom ([H]) | 4.298 |
| C-C | CC(=O)C1[CH]CCCC1 + [CH]1CC1 | 4.294 |
| C-H | CC(=O)C1C[CH]CCC1C1CC1 + hydrogen atom ([H]) | 4.292 |
| C-H | CC(=O)C1CCCC[C]1C1CC1 + hydrogen atom ([H]) | 4.208 |
| C-H | [CH2]C(=O)C1CCCCC1C1CC1 + hydrogen atom ([H]) | 4.169 |
| C-H | CC(=O)[C]1CCCCC1C1CC1 + hydrogen atom ([H]) | 3.914 |
| C-C | methyl radical ([CH3]) + O=[C]C1CCCCC1C1CC1 | 3.655 |
| C-C | acetyl radical (C[C]=O) + [CH]1CCCCC1C1CC1 | 3.609 |

**CC(=O)C1CCCCC1CN**

| bond | radicals formed | enthalpy of homolysis (eV) |
| --- | --- | --- |
| N-H | CC(=O)C1CCCCC1C[NH] + hydrogen atom ([H]) | 4.369 |
| C-H | CC(=O)C1[CH]CCCC1CN + hydrogen atom ([H]) | 4.326 |
| C-H | CC(=O)C1CC[CH]CC1CN + hydrogen atom ([H]) | 4.309 |
| C-H | CC(=O)C1C[CH]CCC1CN + hydrogen atom ([H]) | 4.303 |
| C-H | CC(=O)C1CCC[CH]C1CN + hydrogen atom ([H]) | 4.275 |
| C-H | CC(=O)C1CCCC[C]1CN + hydrogen atom ([H]) | 4.270 |
| C-H | [CH2]C(=O)C1CCCCC1CN + hydrogen atom ([H]) | 4.210 |
| C-H | CC(=O)C1CCCCC1[CH]N + hydrogen atom ([H]) | 4.037 |
| C-H | CC(=O)[C]1CCCCC1CN + hydrogen atom ([H]) | 3.946 |
| C-N | [CH2]C1CCCCC1C(C)=O + amino radical ([NH2]) | 3.779 |
| C-C | methyl radical ([CH3]) + NCC1CCCCC1[C]=O | 3.702 |
| C-C | acetyl radical (C[C]=O) + NCC1[CH]CCCC1 | 3.641 |
| C-C | CC(=O)C1[CH]CCCC1 + [CH2]N | 3.604 |

**CC(=O)C1CCCCC1CO**

| bond | radicals formed | enthalpy of homolysis (eV) |
| --- | --- | --- |
| O-H | CC(=O)C1CCCCC1C[O] + hydrogen atom ([H]) | 4.572 |
| C-H | CC(=O)C1[CH]CCCC1CO + hydrogen atom ([H]) | 4.333 |
| C-H | CC(=O)C1CC[CH]CC1CO + hydrogen atom ([H]) | 4.309 |
| C-H | CC(=O)C1C[CH]CCC1CO + hydrogen atom ([H]) | 4.304 |
| C-H | CC(=O)C1CCC[CH]C1CO + hydrogen atom ([H]) | 4.284 |
| C-H | CC(=O)C1CCCC[C]1CO + hydrogen atom ([H]) | 4.234 |
| C-H | [CH2]C(=O)C1CCCCC1CO + hydrogen atom ([H]) | 4.188 |
| C-O | [CH2]C1CCCCC1C(C)=O + hydroxyl radical ([OH]) | 4.162 |
| C-H | CC(=O)C1CCCCC1[CH]O + hydrogen atom ([H]) | 4.094 |
| C-H | CC(=O)[C]1CCCCC1CO + hydrogen atom ([H]) | 3.977 |
| C-C | CC(=O)C1[CH]CCCC1 + [CH2]O | 3.802 |
| C-C | methyl radical ([CH3]) + O=[C]C1CCCCC1CO | 3.707 |
| C-C | acetyl radical (C[C]=O) + OCC1[CH]CCCC1 | 3.652 |